Conformers (calculated, gas phase, atoms numbered as in the SMILES, hydrogens last, ±0.4 kJ/mol)

**NC[C@@H]1C=CCC[C@@H]1c1ccc([N+](=O)[O-])cc1**

| conformer | shape | relative energy (kJ/mol) |
| --- | --- | --- |
| 1 | H18-N1-C2-C3 -61°; N1-C2-C3-C4 64°; C7-C8-C9-C10 -36°; C11-C12-N13-O14 1° | 0.0 |
| 2 | H18-N1-C2-C3 -77°; N1-C2-C3-C4 -178°; C7-C8-C9-C10 99°; C11-C12-N13-O14 -178° | 3.5 |
| 3 | H18-N1-C2-C3 -168°; N1-C2-C3-C4 -56°; C7-C8-C9-C10 159°; C11-C12-N13-O14 180° | 4.4 |
| 4 | H18-N1-C2-C3 -70°; N1-C2-C3-C4 -65°; C7-C8-C9-C10 -81°; C11-C12-N13-O14 -179° | 5.8 |
| 5 | H18-N1-C2-C3 -75°; N1-C2-C3-C4 -150°; C7-C8-C9-C10 157°; C11-C12-N13-O14 180° | 6.1 |

**NC[C@@H]1C=CCC[C@H]1c1ccc([N+](=O)[O-])cc1**

| conformer | shape | relative energy (kJ/mol) |
| --- | --- | --- |
| 1 | H18-N1-C2-C3 180°; N1-C2-C3-C4 65°; C7-C8-C9-C10 56°; C11-C12-N13-O14 -179° | 0.0 |
| 2 | H18-N1-C2-C3 -50°; N1-C2-C3-C4 60°; C7-C8-C9-C10 61°; C11-C12-N13-O14 0° | 5.1 |
| 3 | H18-N1-C2-C3 71°; N1-C2-C3-C4 -170°; C7-C8-C9-C10 -84°; C11-C12-N13-O14 0° | 5.9 |
| 4 | H18-N1-C2-C3 79°; N1-C2-C3-C4 -62°; C7-C8-C9-C10 60°; C11-C12-N13-O14 0° | 6.4 |
| 5 | H18-N1-C2-C3 -164°; N1-C2-C3-C4 63°; C7-C8-C9-C10 -119°; C11-C12-N13-O14 1° | 8.2 |

**CC(C)C=C=CC=O**

| conformer | shape | relative energy (kJ/mol) |
| --- | --- | --- |
| 1 | C1-C2-C4-C5 -1°; C5-C6-C7-O8 179° | 0.0 |
| 2 | C1-C2-C4-C5 4°; C5-C6-C7-O8 180° | 0.1 |
| 3 | C1-C2-C4-C5 -117°; C5-C6-C7-O8 180° | 1.1 |